Enthalpies of homolysis (computed, gas phase, 298.15 K, ±0.5 kcal/mol)

C#CCC(O)CC1CC1:

bond  radicals formed           enthalpy of homolysis (kcal/mol)
C-C   [C]#C + [CH2]C(O)CC1CC1   127.0
C-C   C#C[CH2] + O[CH]CC1CC1    76.5
C-O   C#CC[CH]CC1CC1 + [OH]     97.7
C-C   C#CC[CH]O + [CH2]C1CC1    85.1
C-C   C#CCC([CH2])O + [CH]1CC1  99.8
C-H   [C]#CCC(O)CC1CC1 + [H]    133.0
C-H   C#C[CH]C(O)CC1CC1 + [H]   90.8
C-H   C#CC[C](O)CC1CC1 + [H]    94.9
O-H   C#CCC([O])CC1CC1 + [H]    106.8
C-H   C#CCC(O)[CH]C1CC1 + [H]   98.5
C-H   C#CCC(O)C[C]1CC1 + [H]    106.3
C-H   C#CCC(O)CC1[CH]C1 + [H]   108.8

COc1ccon1:

bond  radicals formed      enthalpy of homolysis (kcal/mol)
C-O   [CH3] + [O]c1ccon1   71.5
C-O   C[O] + [c]1ccon1     108.1
C-H   [CH2]Oc1ccon1 + [H]  99.7
C-H   COc1[c]con1 + [H]    122.4
C-H   COc1c[c]on1 + [H]    118.3

CCC1CCOCC1:

bond  radicals formed        enthalpy of homolysis (kcal/mol)
C-C   [CH3] + [CH2]C1CCOCC1  89.4
C-C   [CH2]C + [CH]1CCOCC1   88.0
C-H   [CH2]CC1CCOCC1 + [H]   101.3
C-H   C[CH]C1CCOCC1 + [H]    98.8
C-H   CC[C]1CCOCC1 + [H]     97.6
C-H   CCC1[CH]COCC1 + [H]    100.5
C-H   CCC1C[CH]OCC1 + [H]    95.9